Computed reaction thermochemistry (isolated molecules, 298.15 K, machine-learned potential, ±3 kJ/mol)

reaction: ΔH (kJ/mol) | ΔG (kJ/mol) | log10 K
C=CC=COCc1ccncc1 + Cl -> CC(Cl)C=COCc1ccncc1: -55.7 | -10.6 | 1.9
C=CCC=COC + BrBr -> C=CCC(Br)C(Br)OC: -122.5 | -73.9 | 12.9
C=CCC=COCB(O)O + [H][H] -> C=CCCCOCB(O)O: -108.8 | -73.5 | 12.9
C=CCC=COCC#N + BrBr -> N#CCOC=CCC(Br)CBr: -124.2 | -73.5 | 12.9